## Computed enthalpies of homolysis (gas phase, 298.15 K, some bonds left out, ±0.5 kcal/mol)

### COC1CC1(C)OC(=O)c1c(C#N)nsc1C

bond  radicals formed                                          enthalpy of homolysis (kcal/mol)
C-O   methoxy radical (C[O]) + Cc1snc(C#N)c1C(=O)OC1(C)[CH]C1  94.9
C-C   COC1C[C]1OC(=O)c1c(C#N)nsc1C + methyl radical ([CH3])    100.8
C-O   COC1C[C]1C + Cc1snc(C#N)c1C([O])=O                       99.5
C-C   COC1CC1(C)O[C]=O + Cc1[c]c(C#N)ns1                       110.9
C-C   COC1CC1(C)OC(=O)c1[c]nsc1C + [C]#N                       127.5
C-C   COC1CC1(C)OC(=O)c1[c]snc1C#N + methyl radical ([CH3])    111.9
C-H   [CH2]OC1CC1(C)OC(=O)c1c(C#N)nsc1C + hydrogen atom ([H])  97.0
C-H   CO[C]1CC1(C)OC(=O)c1c(C#N)nsc1C + hydrogen atom ([H])    102.8
C-H   COC1[CH]C1(C)OC(=O)c1c(C#N)nsc1C + hydrogen atom ([H])   109.9
C-H   [CH2]C1(OC(=O)c2c(C#N)nsc2C)CC1OC + hydrogen atom ([H])  99.7
C-H   [CH2]c1snc(C#N)c1C(=O)OC1(C)CC1OC + hydrogen atom ([H])  89.8

### CCc1cc(OC)[nH]n1

bond  radicals formed                               enthalpy of homolysis (kcal/mol)
C-C   methyl radical ([CH3]) + [CH2]c1cc(OC)[nH]n1  79.3
C-C   ethyl radical ([CH2]C) + COc1c[c]n[nH]1       107.5
C-O   CCc1c[c][nH]n1 + methoxy radical (C[O])       107.0
C-O   CCc1cc([O])[nH]n1 + methyl radical ([CH3])    54.2
C-H   [CH2]Cc1cc(OC)[nH]n1 + hydrogen atom ([H])    101.5
C-H   C[CH]c1cc(OC)[nH]n1 + hydrogen atom ([H])     88.7
C-H   CCc1[c]c(OC)[nH]n1 + hydrogen atom ([H])      120.4
C-H   [CH2]Oc1cc(CC)n[nH]1 + hydrogen atom ([H])    98.9
N-H   CCC1=N[N]C(OC)=C1 + hydrogen atom ([H])       93.9

### C#CCC(O)C(=O)CCCO

bond  radicals formed                                 enthalpy of homolysis (kcal/mol)
C-C   [C]#C + [CH2]C(O)C(=O)CCCO                      126.8
C-C   C#C[CH2] + O=C([CH]O)CCCO                       61.5
C-O   C#CC[CH]C(=O)CCCO + hydroxyl radical ([OH])     91.1
C-C   C#CC[CH]O + O=[C]CCCO                           82.7
C-C   C#CCC(O)[C]=O + [CH2]CCO                        88.9
C-C   C#CCC(O)C([CH2])=O + [CH2]CO                    85.9
C-C   C#CCC(O)C(=O)C[CH2] + [CH2]O                    88.7
C-O   C#CCC(O)C(=O)CC[CH2] + hydroxyl radical ([OH])  96.3
C-H   [C]#CCC(O)C(=O)CCCO + hydrogen atom ([H])       133.0
C-H   C#C[CH]C(O)C(=O)CCCO + hydrogen atom ([H])      90.4
C-H   C#CC[C](O)C(=O)CCCO + hydrogen atom ([H])       80.8
O-H   C#CCC([O])C(=O)CCCO + hydrogen atom ([H])       109.7
C-H   C#CCC(O)C(=O)[CH]CCO + hydrogen atom ([H])      93.5
C-H   C#CCC(O)C(=O)C[CH]CO + hydrogen atom ([H])      100.6
C-H   C#CCC(O)C(=O)CC[CH]O + hydrogen atom ([H])      95.3
O-H   C#CCC(O)C(=O)CCC[O] + hydrogen atom ([H])       105.9

### C=CC=Cc1cccc(-c2cccs2)c1

bond  radicals formed                                    enthalpy of homolysis (kcal/mol)
C-C   vinyl radical ([CH]=C) + [CH]=Cc1cccc(-c2cccs2)c1  117.1
C-C   [CH]=CC=C + [c]1cccc(-c2cccs2)c1                   118.1
C-C   C=CC=Cc1c[c]ccc1 + [c]1cccs1                       123.5
C-H   [CH]=CC=Cc1cccc(-c2cccs2)c1 + hydrogen atom ([H])  111.9
C-H   C=[C]C=Cc1cccc(-c2cccs2)c1 + hydrogen atom ([H])   97.1
C-H   C=C[C]=Cc1cccc(-c2cccs2)c1 + hydrogen atom ([H])   102.4
C-H   C=CC=[C]c1cccc(-c2cccs2)c1 + hydrogen atom ([H])   105.7
C-H   C=CC=Cc1[c]ccc(-c2cccs2)c1 + hydrogen atom ([H])   112.9
C-H   C=CC=Cc1c[c]cc(-c2cccs2)c1 + hydrogen atom ([H])   112.7
C-H   C=CC=Cc1cc[c]c(-c2cccs2)c1 + hydrogen atom ([H])   113.0
C-H   C=CC=Cc1cccc(-c2[c]ccs2)c1 + hydrogen atom ([H])   115.0
C-H   C=CC=Cc1cccc(-c2c[c]cs2)c1 + hydrogen atom ([H])   115.4
C-H   C=CC=Cc1cccc(-c2cc[c]s2)c1 + hydrogen atom ([H])   117.6
C-H   C=CC=Cc1[c]c(-c2cccs2)ccc1 + hydrogen atom ([H])   111.9

### Brc1cncs1

bond  radicals formed                    enthalpy of homolysis (kcal/mol)
C-Br  bromine atom ([Br]) + [c]1cncs1    83.6
C-H   Brc1[c]ncs1 + hydrogen atom ([H])  115.8
C-H   Brc1cn[c]s1 + hydrogen atom ([H])  110.9

### SCC=CCBr

bond  radicals formed                        enthalpy of homolysis (kcal/mol)
C-S   sulfanyl radical ([SH]) + [CH2]C=CCBr  59.6
C-C   [CH2]S + [CH]=CCBr                     96.1
C-C   [CH]=CCS + [CH2]Br                     101.5
C-Br  [CH2]C=CCS + bromine atom ([Br])       56.1
S-H   [S]CC=CCBr + hydrogen atom ([H])       87.8
C-H   S[CH]C=CCBr + hydrogen atom ([H])      81.5
C-H   SC[C]=CCBr + hydrogen atom ([H])       108.7
C-H   SCC=[C]CBr + hydrogen atom ([H])       108.0
C-H   SCC=C[CH]Br + hydrogen atom ([H])      85.6

### NCSCCc1ccccc1

bond  radicals formed                            enthalpy of homolysis (kcal/mol)
C-N   amino radical ([NH2]) + [CH2]SCCc1ccccc1   79.2
C-S   [CH2]N + [S]CCc1ccccc1                     67.7
C-S   NC[S] + [CH2]Cc1ccccc1                     74.0
C-C   [CH2]SCN + benzyl radical ([CH2]c1ccccc1)  69.5
C-C   [CH2]CSCN + phenyl radical ([c]1ccccc1)    101.6
N-H   [NH]CSCCc1ccccc1 + hydrogen atom ([H])     99.7
C-H   N[CH]SCCc1ccccc1 + hydrogen atom ([H])     88.9
C-H   NCS[CH]Cc1ccccc1 + hydrogen atom ([H])     92.5
C-H   NCSC[CH]c1ccccc1 + hydrogen atom ([H])     86.1
C-H   NCSCCc1[c]cccc1 + hydrogen atom ([H])      111.4
C-H   NCSCCc1c[c]ccc1 + hydrogen atom ([H])      112.5
C-H   NCSCCc1cc[c]cc1 + hydrogen atom ([H])      112.9

### C#Cc1ccc2cccc(C(=O)O)c2c1

bond  radicals formed                                     enthalpy of homolysis (kcal/mol)
C-C   [C]#C + O=C(O)c1cccc2cc[c]cc12                      139.5
C-C   C#Cc1ccc2ccc[c]c2c1 + O=[C]O                        104.5
C-O   C#Cc1ccc2cccc([C]=O)c2c1 + hydroxyl radical ([OH])  107.4
C-H   [C]#Cc1ccc2cccc(C(=O)O)c2c1 + hydrogen atom ([H])   130.8
C-H   C#Cc1[c]cc2cccc(C(=O)O)c2c1 + hydrogen atom ([H])   114.2
C-H   C#Cc1c[c]c2cccc(C(=O)O)c2c1 + hydrogen atom ([H])   113.3
C-H   C#Cc1ccc2[c]ccc(C(=O)O)c2c1 + hydrogen atom ([H])   113.1
C-H   C#Cc1ccc2c[c]cc(C(=O)O)c2c1 + hydrogen atom ([H])   113.3
C-H   C#Cc1ccc2cc[c]c(C(=O)O)c2c1 + hydrogen atom ([H])   113.1
O-H   C#Cc1ccc2cccc(C([O])=O)c2c1 + hydrogen atom ([H])   108.5
C-H   C#Cc1[c]c2c(C(=O)O)cccc2cc1 + hydrogen atom ([H])   113.6